**Calculated conformers of CONC(=O)Nc1ccc(C(F)(F)F)cc1 (isolated molecules, atoms numbered as in the SMILES, hydrogens last, ±0.004 eV)**

conformer: shape, relative energy (eV)
- 1: C1-O2-N3-C4 -126°; O2-N3-C4-O5 -162°; N3-C4-N6-C7 175°; C4-N6-C7-C8 -6°; C9-C10-C11-F12 -147°, 0.000
- 2: C1-O2-N3-C4 127°; O2-N3-C4-O5 162°; N3-C4-N6-C7 -176°; C4-N6-C7-C8 -172°; C9-C10-C11-F12 -122°, 0.001
- 3: C1-O2-N3-C4 -77°; O2-N3-C4-O5 157°; N3-C4-N6-C7 -176°; C4-N6-C7-C8 -180°; C9-C10-C11-F12 -153°, 0.072
- 4: C1-O2-N3-C4 -94°; O2-N3-C4-O5 19°; N3-C4-N6-C7 -175°; C4-N6-C7-C8 -13°; C9-C10-C11-F12 46°, 0.206